Enthalpies of isomers, calculated (isolated molecules, 298.15 K)

C11H12N4O2S3 (±1.3 kJ/mol)

isomer: enthalpy above the lowest of these (kJ/mol)
- CS(=O)(=O)c1cc(N)ccc1SC/C=N/c1ncns1: 0.0
- CS(=O)(=O)c1cc(N)ccc1SC/C=N\c1ncns1: 0.9

C12H17N3O2 (±1.1 kJ/mol)

- O=C(Nc1ccccn1)[C@@H]1CCC[C@H](NO)C1: 0.0
- O=C(Nc1ccccn1)[C@@H]1CCC[C@@H](NO)C1: 0.1

C10H7F3O4 (±3 kJ/mol)

- O=C(O)C(C(=O)O)c1ccc(C(F)(F)F)cc1: 0.0
- O=C(O)c1cccc(C(=O)OCC(F)(F)F)c1: 13.2
- O=C(O)COC(=O)c1cccc(C(F)(F)F)c1: 27.3
- O=C(O)CC(=O)Oc1ccc(C(F)(F)F)cc1: 36.1
- O=C(CC(=O)OC(F)(F)F)Oc1ccccc1: 74.4

C14H17BClN5O2S (±1.4 kJ/mol)

- C#CN[C@@]1(Cl)SC[C@@](/N=N/c2cccnc2)(B(O)O)[C@@]2(C)NC[C@@H]12: 0.0
- C#CN[C@@]1(Cl)SC[C@@](/N=N/c2cccnc2)(B(O)O)[C@]2(C)NC[C@H]12: 10.1
- C#CN[C@@]1(Cl)SC[C@@](/N=N\c2cccnc2)(B(O)O)[C@@]2(C)NC[C@@H]12: 68.3

C6H8F3NO2 (±0.9 kJ/mol)

- O=[N+]([O-])[C@@H]1CCC[C@H]1C(F)(F)F: 0.0
- O=[N+]([O-])[C@@H]1CCC[C@@H]1C(F)(F)F: 13.3

C13H18N4O4S (±1.3 kJ/mol)

- O=[N+]([O-])CN1S[C@@H]2NC[C@@H](NO)[C@@H]2[C@@H]1OCc1ccccc1: 0.0
- O=[N+]([O-])CN1S[C@@H]2NC[C@@H](NO)[C@@H]2[C@H]1OCc1ccccc1: 9.2
- O=[N+]([O-])CN1S[C@@H]2NC[C@@H](NO)[C@H]2[C@H]1OCc1ccccc1: 50.9

C10H8F2O2 (±1 kJ/mol)

- C=C/C=C(/C(=O)C(F)F)c1ccco1: 0.0
- C=C/C=C(\C(=O)C(F)F)c1ccco1: 8.8

C12H21NO2 (±1 kJ/mol)

- C=C[C@@H](NC(C)=O)OC/C=C/C(C)(C)C: 0.0
- C=C[C@@H](NC(C)=O)OC/C=C\C(C)(C)C: 15.9